# Calculated interaction energies (gas phase, molecules kept rigid in the shapes that they have in contact, zero with the same shapes far apart, ±0.4 kJ/mol)

## CCP(C)C and hydrogen bromide (Br), P···Br

{"distance_angstrom": 3.34, "energy_kj_per_mol": -15.6}
{"distance_angstrom": 3.54, "energy_kj_per_mol": -25.8}
{"distance_angstrom": 3.74, "energy_kj_per_mol": -28.2}
{"distance_angstrom": 3.94, "energy_kj_per_mol": -26.7}
{"distance_angstrom": 4.14, "energy_kj_per_mol": -23.7}
{"distance_angstrom": 4.44, "energy_kj_per_mol": -18.6}
{"distance_angstrom": 4.74, "energy_kj_per_mol": -14.2}
{"distance_angstrom": 5.24, "energy_kj_per_mol": -8.8}
{"distance_angstrom": 5.74, "energy_kj_per_mol": -5.5}
{"distance_angstrom": 6.74, "energy_kj_per_mol": -2.5}
{"distance_angstrom": 7.74, "energy_kj_per_mol": -1.0}
{"distance_angstrom": 9.74, "energy_kj_per_mol": -0.4}

## C=CBCC#N and chloromethane (CCl), B···Cl

{"distance_angstrom": 2.33, "energy_kj_per_mol": -18.1}
{"distance_angstrom": 2.53, "energy_kj_per_mol": -27.6}
{"distance_angstrom": 2.73, "energy_kj_per_mol": -29.9}
{"distance_angstrom": 2.93, "energy_kj_per_mol": -28.5}
{"distance_angstrom": 3.13, "energy_kj_per_mol": -25.5}
{"distance_angstrom": 3.43, "energy_kj_per_mol": -20.2}
{"distance_angstrom": 3.73, "energy_kj_per_mol": -15.5}
{"distance_angstrom": 4.23, "energy_kj_per_mol": -9.8}
{"distance_angstrom": 4.73, "energy_kj_per_mol": -6.3}
{"distance_angstrom": 5.73, "energy_kj_per_mol": -2.8}
{"distance_angstrom": 6.73, "energy_kj_per_mol": -1.5}
{"distance_angstrom": 8.73, "energy_kj_per_mol": -0.6}

## O=C(O)CNBr and acetylene (C#C), H···C

{"distance_angstrom": 1.86, "energy_kj_per_mol": -10.4}
{"distance_angstrom": 2.06, "energy_kj_per_mol": -19.8}
{"distance_angstrom": 2.26, "energy_kj_per_mol": -22.0}
{"distance_angstrom": 2.46, "energy_kj_per_mol": -20.7}
{"distance_angstrom": 2.66, "energy_kj_per_mol": -18.1}
{"distance_angstrom": 2.96, "energy_kj_per_mol": -13.8}
{"distance_angstrom": 3.26, "energy_kj_per_mol": -10.1}
{"distance_angstrom": 3.76, "energy_kj_per_mol": -5.9}
{"distance_angstrom": 4.26, "energy_kj_per_mol": -3.5}
{"distance_angstrom": 5.26, "energy_kj_per_mol": -1.3}
{"distance_angstrom": 6.26, "energy_kj_per_mol": -0.6}
{"distance_angstrom": 8.26, "energy_kj_per_mol": -0.1}

## Sc1cc[nH]n1 and chlorobenzene (Clc1ccccc1), N···Cl

{"distance_angstrom": 3.06, "energy_kj_per_mol": -12.3}
{"distance_angstrom": 3.26, "energy_kj_per_mol": -21.8}
{"distance_angstrom": 3.46, "energy_kj_per_mol": -24.1}
{"distance_angstrom": 3.66, "energy_kj_per_mol": -22.9}
{"distance_angstrom": 3.86, "energy_kj_per_mol": -20.4}
{"distance_angstrom": 4.16, "energy_kj_per_mol": -16.1}
{"distance_angstrom": 4.46, "energy_kj_per_mol": -12.3}
{"distance_angstrom": 4.96, "energy_kj_per_mol": -7.9}
{"distance_angstrom": 5.46, "energy_kj_per_mol": -5.1}
{"distance_angstrom": 6.46, "energy_kj_per_mol": -2.5}
{"distance_angstrom": 7.46, "energy_kj_per_mol": -1.4}
{"distance_angstrom": 9.46, "energy_kj_per_mol": -0.5}

## methanethiol (CS) and fluoromethane (CF), S···C

{"distance_angstrom": 3.27, "energy_kj_per_mol": -3.1}
{"distance_angstrom": 3.47, "energy_kj_per_mol": -8.8}
{"distance_angstrom": 3.67, "energy_kj_per_mol": -10.0}
{"distance_angstrom": 3.87, "energy_kj_per_mol": -9.4}
{"distance_angstrom": 4.07, "energy_kj_per_mol": -8.1}
{"distance_angstrom": 4.37, "energy_kj_per_mol": -6.2}
{"distance_angstrom": 4.67, "energy_kj_per_mol": -4.6}
{"distance_angstrom": 5.17, "energy_kj_per_mol": -2.8}
{"distance_angstrom": 5.67, "energy_kj_per_mol": -1.8}
{"distance_angstrom": 6.67, "energy_kj_per_mol": -0.8}
{"distance_angstrom": 7.67, "energy_kj_per_mol": -0.4}
{"distance_angstrom": 9.67, "energy_kj_per_mol": -0.2}

## N[C@@](O)(Br)CCl and thiophene (c1ccsc1), Br···S

{"distance_angstrom": 3.61, "energy_kj_per_mol": -13.6}
{"distance_angstrom": 3.81, "energy_kj_per_mol": -26.4}
{"distance_angstrom": 4.01, "energy_kj_per_mol": -29.3}
{"distance_angstrom": 4.21, "energy_kj_per_mol": -27.7}
{"distance_angstrom": 4.41, "energy_kj_per_mol": -24.3}
{"distance_angstrom": 4.71, "energy_kj_per_mol": -18.8}
{"distance_angstrom": 5.01, "energy_kj_per_mol": -14.1}
{"distance_angstrom": 5.51, "energy_kj_per_mol": -8.7}
{"distance_angstrom": 6.01, "energy_kj_per_mol": -5.5}
{"distance_angstrom": 7.01, "energy_kj_per_mol": -2.4}
{"distance_angstrom": 8.01, "energy_kj_per_mol": -1.2}
{"distance_angstrom": 10.01, "energy_kj_per_mol": -0.4}